Conformers (calculated, gas phase, atoms numbered as in the SMILES, hydrogens last, ±0.1 kcal/mol):

CCC(=O)C(N)=O

conformer: shape | energy above the lowest (kcal/mol)
- 1: C1-C2-C3-O4 0°; C2-C3-C5-N6 180°; C3-C5-N6-H13 179° | 0.00
- 2: C1-C2-C3-O4 -101°; C2-C3-C5-N6 -176°; C3-C5-N6-H13 -2° | 0.82

14
CCC(=O)C(N)=O conformer 1, 0.00 kcal/mol
C -0.698 -0.759 1.998
C 0.091 0.164 1.090
C -0.101 -0.147 -0.363
O -0.801 -1.039 -0.788
C 0.662 0.755 -1.349
N 0.454 0.416 -2.634
O 1.365 1.666 -0.957
H -0.536 -0.492 3.040
H -0.400 -1.795 1.856
H -1.763 -0.694 1.787
H 1.164 0.125 1.288
H -0.175 1.213 1.233
H 0.894 0.944 -3.363
H -0.155 -0.355 -2.840

14
CCC(=O)C(N)=O conformer 2, 0.82 kcal/mol
C 1.906 0.345 0.023
C 0.862 -0.240 0.979
C -0.511 0.203 0.575
O -1.127 1.096 1.113
C -1.135 -0.521 -0.633
N -2.326 -0.007 -0.988
O -0.573 -1.453 -1.175
H 2.902 0.030 0.324
H 1.732 -0.000 -0.993
H 1.874 1.434 0.037
H 1.032 0.103 1.997
H 0.907 -1.327 0.941
H -2.705 0.752 -0.451
H -2.836 -0.414 -1.749

CN(C)C(=O)C(=O)C(=O)O

- 1: C1-N2-C4-O5 -4°; N2-C4-C6-O7 -41°; C4-C6-C8-O9 -156°; C6-C8-O10-H17 -1°; hydrogen bond O10-H···O5 1.72 Å | 0.00
- 2: C1-N2-C4-O5 -173°; N2-C4-C6-O7 92°; C4-C6-C8-O9 16°; C6-C8-O10-H17 0°; hydrogen bond O10-H···O7 2.08 Å | 0.44
- 3: C1-N2-C4-O5 2°; N2-C4-C6-O7 -83°; C4-C6-C8-O9 -18°; C6-C8-O10-H17 0°; hydrogen bond O10-H···O7 2.08 Å | 0.48
- 4: C1-N2-C4-O5 2°; N2-C4-C6-O7 52°; C4-C6-C8-O9 52°; C6-C8-O10-H17 -177° | 1.44

17
CN(C)C(=O)C(=O)C(=O)O conformer 1, 0.00 kcal/mol
C -1.692 0.068 1.503
N -0.646 -0.347 0.583
C -0.554 -1.777 0.331
C 0.185 0.576 0.093
O 0.085 1.790 0.312
C 1.389 0.131 -0.740
O 2.045 -0.833 -0.444
C 1.820 1.028 -1.928
O 2.431 0.547 -2.837
O 1.468 2.306 -1.857
H -1.513 -0.375 2.483
H -1.686 1.149 1.584
H -2.657 -0.272 1.132
H 0.003 -1.983 -0.573
H -1.567 -2.161 0.218
H -0.071 -2.284 1.165
H 0.959 2.436 -1.026

17
CN(C)C(=O)C(=O)C(=O)O conformer 2, 0.44 kcal/mol
C -0.573 0.144 -1.494
N -0.107 0.943 -0.382
C -0.562 2.318 -0.323
C 0.552 0.426 0.666
O 0.873 1.014 1.685
C 0.977 -1.030 0.617
O 2.049 -1.411 0.207
C 0.010 -2.031 1.259
O -1.123 -1.743 1.517
O 0.545 -3.236 1.433
H -1.658 0.040 -1.463
H -0.287 0.618 -2.433
H -0.128 -0.847 -1.469
H -0.118 2.792 0.546
H -1.648 2.352 -0.241
H -0.256 2.843 -1.227
H 1.456 -3.193 1.103

17
CN(C)C(=O)C(=O)C(=O)O conformer 3, 0.48 kcal/mol
C 1.460 1.623 1.030
N 0.564 0.542 0.667
C -0.588 0.330 1.515
C 0.757 -0.105 -0.492
O 1.655 0.090 -1.295
C -0.181 -1.234 -0.878
O -0.068 -2.373 -0.488
C -1.233 -0.893 -1.939
O -1.523 0.236 -2.208
O -1.814 -1.970 -2.462
H 2.261 1.666 0.300
H 1.872 1.442 2.022
H 0.920 2.570 1.036
H -1.227 1.214 1.516
H -1.170 -0.519 1.167
H -0.266 0.125 2.535
H -1.421 -2.743 -2.028

17
CN(C)C(=O)C(=O)C(=O)O conformer 4, 1.44 kcal/mol
C 2.329 0.601 -0.226
N 0.937 0.495 0.164
C 0.585 1.054 1.454
C 0.071 -0.095 -0.672
O 0.345 -0.601 -1.753
C -1.417 -0.094 -0.356
O -2.064 0.883 -0.082
C -2.049 -1.473 -0.514
O -1.573 -2.435 0.024
O -3.180 -1.453 -1.215
H 2.617 1.650 -0.294
H 2.958 0.109 0.515
H 2.458 0.124 -1.191
H -0.438 0.811 1.715
H 0.692 2.139 1.440
H 1.250 0.645 2.214
H -3.521 -2.358 -1.224

CN(C)C(=O)C(=O)O

- 1: C1-N2-C4-O5 179°; N2-C4-C6-O7 -3°; C4-C6-O8-H15 1°; hydrogen bond O8-H···O5 1.86 Å | 0.00
- 2: C1-N2-C4-O5 -1°; N2-C4-C6-O7 -65°; C4-C6-O8-H15 174° | 4.19
- 3: C1-N2-C4-O5 -4°; N2-C4-C6-O7 -61°; C4-C6-O8-H15 174° | 4.19

15
CN(C)C(=O)C(=O)O conformer 1, 0.00 kcal/mol
C -0.114 -1.005 1.245
N 0.311 -0.393 -0.012
C 1.279 -1.145 -0.795
C -0.149 0.758 -0.514
O 0.232 1.260 -1.573
C -1.242 1.538 0.247
O -1.787 1.192 1.259
O -1.520 2.665 -0.394
H -0.164 -0.276 2.042
H 0.625 -1.763 1.493
H -1.089 -1.478 1.146
H 0.885 -2.139 -1.004
H 1.467 -0.620 -1.724
H 2.207 -1.245 -0.234
H -0.940 2.651 -1.181

15
CN(C)C(=O)C(=O)O conformer 2, 4.19 kcal/mol
C -0.812 -0.464 1.780
N -0.293 -0.224 0.449
C -1.028 -0.825 -0.644
C 0.808 0.542 0.309
O 1.413 1.081 1.219
C 1.374 0.686 -1.100
O 1.835 -0.220 -1.741
O 1.371 1.964 -1.495
H -0.840 -1.536 1.978
H -0.165 0.025 2.499
H -1.823 -0.065 1.865
H -0.585 -0.567 -1.599
H -2.062 -0.478 -0.626
H -1.022 -1.910 -0.546
H 1.828 1.990 -2.347

15
CN(C)C(=O)C(=O)O conformer 3, 4.19 kcal/mol
C 1.696 0.939 0.538
N 0.538 0.159 0.148
C 0.779 -1.235 -0.162
C -0.652 0.781 0.029
O -0.865 1.954 0.281
C -1.803 -0.045 -0.538
O -1.806 -0.533 -1.637
O -2.839 -0.085 0.306
H 2.160 0.498 1.420
H 2.426 0.954 -0.272
H 1.376 1.951 0.757
H 1.334 -1.690 0.657
H 1.361 -1.331 -1.079
H -0.154 -1.772 -0.292
H -3.553 -0.545 -0.156

CN(C)C(=O)C(=O)P(C)C

- 1: C1-N2-C4-O5 -3°; N2-C4-C6-O7 -44°; C4-C6-P8-C9 -49° | 0.00
- 2: C1-N2-C4-O5 4°; N2-C4-C6-O7 64°; C4-C6-P8-C9 -54° | 0.69
- 3: C1-N2-C4-O5 -4°; N2-C4-C6-O7 -69°; C4-C6-P8-C9 153° | 0.69
- 4: C1-N2-C4-O5 4°; N2-C4-C6-O7 44°; C4-C6-P8-C9 -170° | 0.75

CN(C)C(=O)C(=O)S

- 1: C1-N2-C4-O5 172°; N2-C4-C6-O7 -27°; C4-C6-S8-H15 6° | 0.00
- 2: C1-N2-C4-O5 -3°; N2-C4-C6-O7 -23°; C4-C6-S8-H15 -177° | 0.50

15
CN(C)C(=O)C(=O)S conformer 1, 0.00 kcal/mol
C 0.656 0.616 1.344
N 0.407 -0.258 0.207
C 1.383 -1.317 0.013
C -0.593 -0.144 -0.685
O -0.688 -0.821 -1.701
C -1.714 0.869 -0.361
O -2.005 1.196 0.762
S -2.586 1.463 -1.771
H 0.223 1.596 1.193
H 0.251 0.193 2.262
H 1.735 0.719 1.446
H 2.347 -0.895 -0.273
H 1.035 -1.982 -0.769
H 1.503 -1.867 0.945
H -1.954 0.633 -2.612

15
CN(C)C(=O)C(=O)S conformer 2, 0.50 kcal/mol
C 0.567 -1.947 0.202
N 0.325 -0.517 0.145
C 1.482 0.317 0.426
C -0.887 -0.096 -0.260
O -1.787 -0.833 -0.638
C -1.212 1.405 -0.206
O -0.676 2.216 0.505
S -2.570 1.749 -1.289
H -0.379 -2.471 0.123
H 1.050 -2.189 1.148
H 1.220 -2.255 -0.615
H 1.314 1.339 0.115
H 2.335 -0.090 -0.116
H 1.708 0.309 1.492
H -2.491 3.062 -1.033

CN(C)C(=O)C(=O)S(C)(=O)=O

- 1: C1-N2-C4-O5 -1°; N2-C4-C6-O7 68°; C4-C6-S8-C9 -69° | 0.00
- 2: C1-N2-C4-O5 -177°; N2-C4-C6-O7 -103°; C4-C6-S8-C9 148° | 0.75